Computed conformers of N[C@@]1(Cc2ccco2)CC[C@H]1/C=N/O (isolated molecules, atoms numbered as in the SMILES, hydrogens last, from a machine-learned potential, ±0.1 kcal/mol):

conformer,shape,ΔE (kcal/mol)
1,H15-N1-C2-C3 60°; N1-C2-C3-C4 -65°; C2-C3-C4-C5 97°; C10-C11-C12-N13 12°; C12-N13-O14-H28 178°,0.00
2,H15-N1-C2-C3 178°; N1-C2-C3-C4 -60°; C2-C3-C4-C5 98°; C10-C11-C12-N13 4°; C12-N13-O14-H28 178°,0.31
3,H15-N1-C2-C3 -64°; N1-C2-C3-C4 -54°; C2-C3-C4-C5 -73°; C10-C11-C12-N13 -127°; C12-N13-O14-H28 -179°,0.84
4,H15-N1-C2-C3 -66°; N1-C2-C3-C4 -64°; C2-C3-C4-C5 91°; C10-C11-C12-N13 -126°; C12-N13-O14-H28 -180°,0.90
5,H15-N1-C2-C3 -61°; N1-C2-C3-C4 64°; C2-C3-C4-C5 99°; C10-C11-C12-N13 -134°; C12-N13-O14-H28 -179°,0.91